Relaxed molecules: calculated positions (Å); atoms in no particular order

Positions:
C1 0.487 -1.189 -0.352
H2 -3.558 2.251 -1.947
C3 -0.806 1.644 -0.402
S4 0.874 -1.772 1.331
H5 2.975 -2.586 1.965
C6 2.558 -2.289 1.006
H7 0.745 1.409 1.006
H8 0.635 -2.031 -1.030
H9 1.139 2.454 -0.373
C10 -3.403 1.740 -1.000
H11 -3.948 2.280 -0.228
C12 0.606 1.556 -0.062
H13 -3.827 0.741 -1.078
H14 3.109 -1.448 0.592
H15 -0.569 -0.919 -0.344
O16 0.961 -0.576 2.203
H17 2.548 -3.137 0.323
S18 1.456 0.198 -0.936
C19 -1.982 1.675 -0.674

SMILES: CC#CCSC[S@@](C)=O

---

Positions:
O1 0.959 -1.797 0.190
C2 2.210 0.725 1.502
H3 0.976 2.987 2.245
C4 -0.954 -2.546 -1.842
C5 -1.094 1.035 -0.591
C6 0.579 2.586 1.311
N7 0.178 -2.326 -2.743
H8 -2.602 0.017 -1.820
H9 0.155 -2.991 -3.503
H10 1.040 -2.489 -2.239
H11 2.823 1.172 0.718
H12 1.024 0.811 -0.824
H13 -0.465 2.888 1.232
H14 0.042 -0.624 2.469
H15 -1.854 -2.670 -2.444
H16 -1.153 0.672 2.310
H17 0.229 0.874 3.379
C18 -1.135 -1.342 -0.932
H19 -1.033 2.029 -1.029
H20 2.548 1.122 2.460
H21 -1.809 1.082 0.234
C22 -0.090 0.457 2.423
C23 0.264 0.536 -0.079
C24 -1.538 -0.030 -1.596
H25 -0.984 0.074 -2.530
H26 2.372 -0.351 1.490
H27 -0.841 -3.443 -1.226
C28 0.735 1.066 1.290
H29 1.130 3.045 0.488
H30 -1.864 -1.588 -0.150
C31 0.150 -0.983 -0.195

SMILES: CC(C)(C)[C@@H]1CC[C@@H](CN)C1=O